**Calculated bond dissociation enthalpies (isolated molecules, 298.15 K, machine-learned potential, ±1.9 kJ/mol)**

BrCNCC1CC1:

bond	radicals formed	bond dissociation enthalpy (kJ/mol)
C-H	BrCNCC1[CH]C1 + [H] (hydrogen atom)	456.2
C-H	BrCNC[C]1CC1 + [H] (hydrogen atom)	449.6
N-H	BrC[N]CC1CC1 + [H] (hydrogen atom)	421.2
C-H	Br[CH]NCC1CC1 + [H] (hydrogen atom)	409.5
C-C	[CH2]NCBr + [CH]1CC1	392.0
C-H	BrCN[CH]C1CC1 + [H] (hydrogen atom)	388.9
C-N	[CH2]Br + [NH]CC1CC1	371.1
C-N	[NH]CBr + [CH2]C1CC1	360.1
C-Br	[Br] (bromine atom) + [CH2]NCC1CC1	288.9

ClCc1nccnn1:

bond	radicals formed	bond dissociation enthalpy (kJ/mol)
C-H	ClCc1nc[c]nn1 + [H] (hydrogen atom)	458.5
C-H	ClCc1n[c]cnn1 + [H] (hydrogen atom)	441.5
C-C	[CH2]Cl + [c]1nccnn1	415.4
C-H	Cl[CH]c1nccnn1 + [H] (hydrogen atom)	368.9
C-Cl	[Cl] (chlorine atom) + [CH2]c1nccnn1	301.2

CC(=O)NCOC(C)=O:

bond	radicals formed	bond dissociation enthalpy (kJ/mol)
N-H	CC(=O)[N]COC(C)=O + [H] (hydrogen atom)	462.3
C-O	CC(=O)NC[O] + C[C]=O (acetyl radical)	422.3
C-N	CC([NH])=O + [CH2]OC(C)=O	414.1
C-H	[CH2]C(=O)OCNC(C)=O + [H] (hydrogen atom)	412.2
C-N	C[C]=O (acetyl radical) + CC(=O)OC[NH]	411.8
C-H	[CH2]C(=O)NCOC(C)=O + [H] (hydrogen atom)	411.6
C-H	CC(=O)N[CH]OC(C)=O + [H] (hydrogen atom)	410.7
C-C	CC(=O)NCO[C]=O + [CH3] (methyl radical)	397.7
C-C	[CH3] (methyl radical) + CC(=O)OCN[C]=O	372.8
C-O	[CH2]NC(C)=O + CC([O])=O	360.7